**Enthalpies of isomers of C20H27FO3, calculated (isolated molecules, 298.15 K, from a machine-learned potential, ±1.4 kJ/mol)**

{"isomer": "Cc1ccccc1C(=O)O[C@@H]1CO[C@@H](F)C[C@H]2CCCCC[C@H]2C1", "relative_enthalpy_kj_per_mol": 0}
{"isomer": "Cc1ccccc1C(=O)O[C@@H]1CO[C@H](F)C[C@@H]2CCCCC[C@@H]2C1", "relative_enthalpy_kj_per_mol": 2}
{"isomer": "Cc1ccccc1C(=O)O[C@@H]1CO[C@@H](F)C[C@H]2CCCCC[C@@H]2C1", "relative_enthalpy_kj_per_mol": 13}
{"isomer": "Cc1ccccc1C(=O)O[C@@H]1CO[C@@H](F)C[C@@H]2CCCCC[C@@H]2C1", "relative_enthalpy_kj_per_mol": 17}